Bond lengths and angles of O=C(Nc1cncnn1)[C@@H]1CCC[C@@H]2Cc3cnnnc3[C@H]21, calculated (isolated molecules, atoms numbered as in the SMILES, hydrogens last)

bond: length (Å)
- O1=C2: 1.216
- C2-N3: 1.367
- N3-C4: 1.389
- C4:C5: 1.407
- C5:N6: 1.320
- N6:C7: 1.339
- C7:N8: 1.325
- N8:N9: 1.329
- C2-C10: 1.518
- C10-C11: 1.539
- C11-C12: 1.530
- C12-C13: 1.532
- C13-C14: 1.514
- C14-C15: 1.539
- C15-C16: 1.507
- C16:C17: 1.370
- C17:N18: 1.350
- N18:N19: 1.310
- N19:N20: 1.342
- N20:C21: 1.320
- C21-C22: 1.498
- N9:C4: 1.327
- C22-C10: 1.517
- C22-C14: 1.535
- C21:C16: 1.395

angle: value (degrees)
- O1-C2-N3: 123.6
- O1-C2-C10: 121.3
- N3-C2-C10: 115.0
- C2-N3-C4: 127.5
- N3-C4-C5: 125.2
- N3-C4-N9: 113.1
- C5-C4-N9: 121.7
- C4-C5-N6: 119.2
- C5-N6-C7: 115.8
- N6-C7-N8: 126.6
- C7-N8-N9: 117.9
- N8-N9-C4: 118.9
- C2-C10-C11: 109.2
- C2-C10-C22: 109.9